## Electron affinities of radicals, calculated (gas phase, 298.15 K, machine-learned potential, ±0.7 kcal/mol)

radical	anion	electron affinity (kcal/mol)
O=C([C](CCO)c1noc(Br)n1)c1ccccc1	O=C(c1ccccc1)[C-](CCO)c1noc(Br)n1	69.2
[O]CCC(C(=O)c1ccccc1)c1noc(Br)n1	O=C(c1ccccc1)C(CC[O-])c1noc(Br)n1	62.4
O=C([C](F)c1cn[nH]n1)c1ccccc1	O=C(c1ccccc1)[C-](F)c1cn[nH]n1	53.5
O=C(c1ccccc1)C(F)C1=N[N]N=C1	O=C(c1ccccc1)C(F)c1cn[n-]n1	92.5
[O]C(=O)c1ccc(C(=O)c2ccccc2)cc1Cl	O=C(c1ccccc1)c1ccc(C(=O)[O-])c(Cl)c1	90.4